Computed bond lengths and angles (gas phase, atoms numbered as in the SMILES, hydrogens last):

**C[C@H]1CCO[C@@]1(F)O[C@@](C)(Br)CNS(=O)(=O)c1cc(C#N)sn1**

{"bond": "C1-C2", "length_angstrom": 1.514}
{"bond": "C2-C3", "length_angstrom": 1.524}
{"bond": "C3-C4", "length_angstrom": 1.523}
{"bond": "C4-O5", "length_angstrom": 1.443}
{"bond": "O5-C6", "length_angstrom": 1.372}
{"bond": "C6-F7", "length_angstrom": 1.365}
{"bond": "C6-O8", "length_angstrom": 1.401}
{"bond": "O8-C9", "length_angstrom": 1.390}
{"bond": "C9-C10", "length_angstrom": 1.510}
{"bond": "C9-Br11", "length_angstrom": 2.010}
{"bond": "C9-C12", "length_angstrom": 1.524}
{"bond": "C12-N13", "length_angstrom": 1.452}
{"bond": "N13-S14", "length_angstrom": 1.613}
{"bond": "S14=O15", "length_angstrom": 1.421}
{"bond": "S14=O16", "length_angstrom": 1.424}
{"bond": "S14-C17", "length_angstrom": 1.778}
{"bond": "C17:C18", "length_angstrom": 1.413}
{"bond": "C18:C19", "length_angstrom": 1.374}
{"bond": "C19-C20", "length_angstrom": 1.421}
{"bond": "C20#N21", "length_angstrom": 1.158}
{"bond": "C19:S22", "length_angstrom": 1.712}
{"bond": "S22:N23", "length_angstrom": 1.633}
{"bond": "C6-C2", "length_angstrom": 1.520}
{"bond": "N23:C17", "length_angstrom": 1.318}

{"angle": "C1-C2-C3", "value_degrees": 116.2}
{"angle": "C1-C2-C6", "value_degrees": 115.5}
{"angle": "C3-C2-C6", "value_degrees": 100.1}
{"angle": "C2-C3-C4", "value_degrees": 102.0}
{"angle": "C3-C4-O5", "value_degrees": 105.7}
{"angle": "C4-O5-C6", "value_degrees": 109.9}
{"angle": "O5-C6-F7", "value_degrees": 107.8}
{"angle": "O5-C6-O8", "value_degrees": 113.2}
{"angle": "O5-C6-C2", "value_degrees": 107.6}
{"angle": "F7-C6-O8", "value_degrees": 107.3}
{"angle": "F7-C6-C2", "value_degrees": 112.2}
{"angle": "O8-C6-C2", "value_degrees": 108.8}
{"angle": "C6-O8-C9", "value_degrees": 121.1}
{"angle": "O8-C9-C10", "value_degrees": 116.6}

**C[C@H]1CCO[C@H]1[Si](C)(C)C**

{"bond": "C1-C2", "length_angstrom": 1.523}
{"bond": "C2-C3", "length_angstrom": 1.534}
{"bond": "C3-C4", "length_angstrom": 1.532}
{"bond": "C4-O5", "length_angstrom": 1.432}
{"bond": "O5-C6", "length_angstrom": 1.437}
{"bond": "C6-Si7", "length_angstrom": 1.894}
{"bond": "Si7-C8", "length_angstrom": 1.871}
{"bond": "Si7-C9", "length_angstrom": 1.867}
{"bond": "Si7-C10", "length_angstrom": 1.866}
{"bond": "C6-C2", "length_angstrom": 1.529}

{"angle": "C1-C2-C3", "value_degrees": 111.4}
{"angle": "C1-C2-C6", "value_degrees": 113.9}
{"angle": "C3-C2-C6", "value_degrees": 99.8}
{"angle": "C2-C3-C4", "value_degrees": 103.3}
{"angle": "C3-C4-O5", "value_degrees": 106.7}
{"angle": "C4-O5-C6", "value_degrees": 108.7}
{"angle": "O5-C6-Si7", "value_degrees": 107.8}
{"angle": "O5-C6-C2", "value_degrees": 104.3}
{"angle": "Si7-C6-C2", "value_degrees": 121.9}
{"angle": "C6-Si7-C8", "value_degrees": 108.4}
{"angle": "C6-Si7-C9", "value_degrees": 106.5}
{"angle": "C6-Si7-C10", "value_degrees": 111.6}
{"angle": "C8-Si7-C9", "value_degrees": 109.9}
{"angle": "C8-Si7-C10", "value_degrees": 111.1}

**C[C@H]1CCO[C@]2(/C=C/c3c[nH]cn3)N[C@@H](/C=N/O)C[C@H]2C1**

{"bond": "C1-C2", "length_angstrom": 1.523}
{"bond": "C2-C3", "length_angstrom": 1.528}
{"bond": "C3-C4", "length_angstrom": 1.526}
{"bond": "C4-O5", "length_angstrom": 1.416}
{"bond": "O5-C6", "length_angstrom": 1.412}
{"bond": "C6-C7", "length_angstrom": 1.510}
{"bond": "C7=C8", "length_angstrom": 1.336}
{"bond": "C8-C9", "length_angstrom": 1.454}
{"bond": "C9:C10", "length_angstrom": 1.372}
{"bond": "C10:N11", "length_angstrom": 1.374}
{"bond": "N11:C12", "length_angstrom": 1.359}
{"bond": "C12:N13", "length_angstrom": 1.308}
{"bond": "C6-N14", "length_angstrom": 1.465}
{"bond": "N14-C15", "length_angstrom": 1.471}
{"bond": "C15-C16", "length_angstrom": 1.494}
{"bond": "C16=N17", "length_angstrom": 1.273}
{"bond": "N17-O18", "length_angstrom": 1.404}
{"bond": "C15-C19", "length_angstrom": 1.541}
{"bond": "C19-C20", "length_angstrom": 1.527}
{"bond": "C20-C21", "length_angstrom": 1.519}
{"bond": "C21-C2", "length_angstrom": 1.526}
{"bond": "C20-C6", "length_angstrom": 1.540}
{"bond": "N13:C9", "length_angstrom": 1.383}

{"angle": "C1-C2-C3", "value_degrees": 110.3}
{"angle": "C1-C2-C21", "value_degrees": 110.3}
{"angle": "C3-C2-C21", "value_degrees": 113.2}
{"angle": "C2-C3-C4", "value_degrees": 115.6}
{"angle": "C3-C4-O5", "value_degrees": 115.1}
{"angle": "C4-O5-C6", "value_degrees": 119.5}
{"angle": "O5-C6-C7", "value_degrees": 108.4}
{"angle": "O5-C6-N14", "value_degrees": 108.0}
{"angle": "O5-C6-C20", "value_degrees": 116.5}
{"angle": "C7-C6-N14", "value_degrees": 111.1}
{"angle": "C7-C6-C20", "value_degrees": 112.0}
{"angle": "N14-C6-C20", "value_degrees": 100.5}
{"angle": "C6-C7-C8", "value_degrees": 125.0}
{"angle": "C7-C8-C9", "value_degrees": 123.1}

**C[C@H]1CCO[C@]2(/C=C\c3c[nH]cn3)N[C@@H](/C=N/O)C[C@@H]2C1**

{"bond": "C1-C2", "length_angstrom": 1.525}
{"bond": "C2-C3", "length_angstrom": 1.524}
{"bond": "C3-C4", "length_angstrom": 1.516}
{"bond": "C4-O5", "length_angstrom": 1.419}
{"bond": "O5-C6", "length_angstrom": 1.427}
{"bond": "C6-C7", "length_angstrom": 1.512}
{"bond": "C7=C8", "length_angstrom": 1.341}
{"bond": "C8-C9", "length_angstrom": 1.461}
{"bond": "C9:C10", "length_angstrom": 1.374}
{"bond": "C10:N11", "length_angstrom": 1.370}
{"bond": "N11:C12", "length_angstrom": 1.356}
{"bond": "C12:N13", "length_angstrom": 1.309}
{"bond": "C6-N14", "length_angstrom": 1.438}
{"bond": "N14-C15", "length_angstrom": 1.456}
{"bond": "C15-C16", "length_angstrom": 1.502}
{"bond": "C16=N17", "length_angstrom": 1.272}
{"bond": "N17-O18", "length_angstrom": 1.413}
{"bond": "C15-C19", "length_angstrom": 1.528}
{"bond": "C19-C20", "length_angstrom": 1.530}
{"bond": "C20-C21", "length_angstrom": 1.529}
{"bond": "C21-C2", "length_angstrom": 1.530}
{"bond": "C20-C6", "length_angstrom": 1.566}
{"bond": "N13:C9", "length_angstrom": 1.382}

{"angle": "C1-C2-C3", "value_degrees": 109.7}
{"angle": "C1-C2-C21", "value_degrees": 109.4}
{"angle": "C3-C2-C21", "value_degrees": 113.3}
{"angle": "C2-C3-C4", "value_degrees": 115.0}
{"angle": "C3-C4-O5", "value_degrees": 111.2}
{"angle": "C4-O5-C6", "value_degrees": 116.5}
{"angle": "O5-C6-C7", "value_degrees": 101.6}
{"angle": "O5-C6-N14", "value_degrees": 111.2}
{"angle": "O5-C6-C20", "value_degrees": 114.1}
{"angle": "C7-C6-N14", "value_degrees": 118.6}
{"angle": "C7-C6-C20", "value_degrees": 107.9}
{"angle": "N14-C6-C20", "value_degrees": 103.9}
{"angle": "C6-C7-C8", "value_degrees": 133.7}
{"angle": "C7-C8-C9", "value_degrees": 132.9}

**C[C@H]1CCO[C@H]2C[C@H](NCc3ccnnn3)[C@@H](C(=O)O)O[C@@H](C)[C@@H]12**

{"bond": "C1-C2", "length_angstrom": 1.525}
{"bond": "C2-C3", "length_angstrom": 1.523}
{"bond": "C3-C4", "length_angstrom": 1.516}
{"bond": "C4-O5", "length_angstrom": 1.413}
{"bond": "O5-C6", "length_angstrom": 1.419}
{"bond": "C6-C7", "length_angstrom": 1.528}
{"bond": "C7-C8", "length_angstrom": 1.529}
{"bond": "C8-N9", "length_angstrom": 1.462}
{"bond": "N9-C10", "length_angstrom": 1.456}
{"bond": "C10-C11", "length_angstrom": 1.509}
{"bond": "C11:C12", "length_angstrom": 1.388}
{"bond": "C12:C13", "length_angstrom": 1.376}
{"bond": "C13:N14", "length_angstrom": 1.341}
{"bond": "N14:N15", "length_angstrom": 1.317}
{"bond": "N15:N16", "length_angstrom": 1.327}
{"bond": "C8-C17", "length_angstrom": 1.549}
{"bond": "C17-C18", "length_angstrom": 1.523}
{"bond": "C18=O19", "length_angstrom": 1.206}
{"bond": "C18-O20", "length_angstrom": 1.331}
{"bond": "C17-O21", "length_angstrom": 1.414}
{"bond": "O21-C22", "length_angstrom": 1.437}
{"bond": "C22-C23", "length_angstrom": 1.514}
{"bond": "C22-C24", "length_angstrom": 1.540}
{"bond": "C24-C2", "length_angstrom": 1.542}
{"bond": "C24-C6", "length_angstrom": 1.543}
{"bond": "N16:C11", "length_angstrom": 1.339}

{"angle": "C1-C2-C3", "value_degrees": 112.8}
{"angle": "C1-C2-C24", "value_degrees": 117.3}
{"angle": "C3-C2-C24", "value_degrees": 110.5}
{"angle": "C2-C3-C4", "value_degrees": 108.7}
{"angle": "C3-C4-O5", "value_degrees": 111.4}
{"angle": "C4-O5-C6", "value_degrees": 114.2}
{"angle": "O5-C6-C7", "value_degrees": 106.7}
{"angle": "O5-C6-C24", "value_degrees": 113.2}
{"angle": "C7-C6-C24", "value_degrees": 114.9}
{"angle": "C6-C7-C8", "value_degrees": 114.8}
{"angle": "C7-C8-N9", "value_degrees": 110.0}
{"angle": "C7-C8-C17", "value_degrees": 113.1}
{"angle": "N9-C8-C17", "value_degrees": 114.4}
{"angle": "C8-N9-C10", "value_degrees": 119.3}

**C[C@H]1CCO[C@H]2C[C@@H](NCc3ccnnn3)[C@H](C(=O)O)O[C@@H](C)[C@H]12**

{"bond": "C1-C2", "length_angstrom": 1.524}
{"bond": "C2-C3", "length_angstrom": 1.523}
{"bond": "C3-C4", "length_angstrom": 1.511}
{"bond": "C4-O5", "length_angstrom": 1.415}
{"bond": "O5-C6", "length_angstrom": 1.423}
{"bond": "C6-C7", "length_angstrom": 1.525}
{"bond": "C7-C8", "length_angstrom": 1.523}
{"bond": "C8-N9", "length_angstrom": 1.477}
{"bond": "N9-C10", "length_angstrom": 1.465}
{"bond": "C10-C11", "length_angstrom": 1.505}
{"bond": "C11:C12", "length_angstrom": 1.386}
{"bond": "C12:C13", "length_angstrom": 1.379}
{"bond": "C13:N14", "length_angstrom": 1.338}
{"bond": "N14:N15", "length_angstrom": 1.319}
{"bond": "N15:N16", "length_angstrom": 1.323}
{"bond": "C8-C17", "length_angstrom": 1.533}
{"bond": "C17-C18", "length_angstrom": 1.541}
{"bond": "C18=O19", "length_angstrom": 1.196}
{"bond": "C18-O20", "length_angstrom": 1.340}
{"bond": "C17-O21", "length_angstrom": 1.397}
{"bond": "O21-C22", "length_angstrom": 1.429}
{"bond": "C22-C23", "length_angstrom": 1.519}
{"bond": "C22-C24", "length_angstrom": 1.548}
{"bond": "C24-C2", "length_angstrom": 1.539}
{"bond": "C24-C6", "length_angstrom": 1.536}
{"bond": "N16:C11", "length_angstrom": 1.338}

{"angle": "C1-C2-C3", "value_degrees": 110.2}
{"angle": "C1-C2-C24", "value_degrees": 112.9}
{"angle": "C3-C2-C24", "value_degrees": 110.5}
{"angle": "C2-C3-C4", "value_degrees": 110.3}
{"angle": "C3-C4-O5", "value_degrees": 110.4}
{"angle": "C4-O5-C6", "value_degrees": 112.7}
{"angle": "O5-C6-C7", "value_degrees": 103.5}
{"angle": "O5-C6-C24", "value_degrees": 110.5}
{"angle": "C7-C6-C24", "value_degrees": 114.4}
{"angle": "C6-C7-C8", "value_degrees": 117.6}
{"angle": "C7-C8-N9", "value_degrees": 111.3}
{"angle": "C7-C8-C17", "value_degrees": 110.5}
{"angle": "N9-C8-C17", "value_degrees": 110.6}
{"angle": "C8-N9-C10", "value_degrees": 114.4}